**Calculated bond dissociation enthalpy by substituent (gas phase, 298.15 K, ±2 kJ/mol)**

substituent,molecule,product,bond dissociation enthalpy (kJ/mol)
phenyl,O=C(CO[N+](=O)[O-])NCc1ccccc1,O=C(CO[N+](=O)[O-])N[CH]c1ccccc1 + [H],348.6
carboxy,O=C(O)CNC(=O)CO[N+](=O)[O-],O=C(O)[CH]NC(=O)CO[N+](=O)[O-] + [H],357.2
methoxycarbonyl,COC(=O)CNC(=O)CO[N+](=O)[O-],COC(=O)[CH]NC(=O)CO[N+](=O)[O-] + [H],358.2
aminomethyl,NCCNC(=O)CO[N+](=O)[O-],NC[CH]NC(=O)CO[N+](=O)[O-] + [H],389.4
amino,NCNC(=O)CO[N+](=O)[O-],N[CH]NC(=O)CO[N+](=O)[O-] + [H],391.9
H,CNC(=O)CO[N+](=O)[O-],[CH2]NC(=O)CO[N+](=O)[O-] + [H],395.0
ethyl,CCCNC(=O)CO[N+](=O)[O-],CC[CH]NC(=O)CO[N+](=O)[O-] + [H],395.4
bromo,O=C(CO[N+](=O)[O-])NCBr,O=C(CO[N+](=O)[O-])N[CH]Br + [H],399.6